Enthalpies of isomers (calculated, isolated molecules, 298.15 K):

C7H9NO (±0.4 kcal/mol):

| isomer | relative enthalpy (kcal/mol) |
| --- | --- |
| CC#C[C@H](C#N)COC | 27.9 |
| N#C[C@H](C=O)CC1CC1 | 3.5 |
| C#CC[C@H](C#N)CCO | 17.5 |
| C#CC[C@H](C#N)COC | 28.1 |
| N#CC[C@H](C=O)C1CC1 | 0.0 |
| C=C[C@H](C#N)C[C@@H]1CO1 | 17.2 |

C17H29N3O3S (±1 kcal/mol):

| isomer | relative enthalpy (kcal/mol) |
| --- | --- |
| C=C[C@]12CCS[C@H](NC(=O)N[C@H]3CCOC3)[C@H]1[C@H](NC)[C@H]2OCC | 16.3 |
| CC(=O)N(OCCC[C@H]1CCCC[C@H]1C)c1snc(N(C)C)c1O | 16.5 |
| CS[C@H]1CCCN1C#C[C@@H]([C@H]1CCCCN1)[C@](O)(/C=N\O)CCO | 66.1 |
| CO[C@]12CCC[C@H]3CN[C@]31CC[C@H](C(C)=O)[C@@](/C=N/O)(N(C)C)S2 | 64.6 |
| CN(C)[C@H]1[C@H]2CCC[C@H]([N+](=O)[O-])[C@@H]2CS[C@@H]1C(=O)NC1CCCC1 | 29.7 |
| CC(C)(CCCO)[C@]12CS[C@H]1O[C@@H](N[C@@H](CN)c1cc[nH]c1O)C2 | 0.0 |

C8H15N5O3Si (±0.3 kcal/mol):

| isomer | relative enthalpy (kcal/mol) |
| --- | --- |
| COc1nn(/C=N/O[Si](C)(C)C)nc1/C=N/O | 0.0 |
| COc1nn(/C=N\O[Si](C)(C)C)nc1/C=N\O | 2.5 |
| COc1nn(/C=N/O[Si](C)(C)C)nc1/C=N\O | 1.8 |
| COc1nn(/C=N\O[Si](C)(C)C)nc1/C=N/O | 2.1 |

C8H18O4Si (±0.6 kcal/mol):

| isomer | relative enthalpy (kcal/mol) |
| --- | --- |
| COC(=O)[C@H](O)[C@@H](O)C[Si](C)(C)C | 8.0 |
| CO[C@](O)(C[Si](C)(C)C)OC(C)=O | 0.0 |
| CO[C@](O)(COC(C)=O)[Si](C)(C)C | 17.5 |
| COC(=O)[C@](O)(C[Si](C)(C)C)OC | 14.4 |
| CO[C@](O)(CCC(=O)O)[Si](C)(C)C | 10.2 |
| CC(=O)OC[C@H](O)[C@H](O)[Si](C)(C)C | 10.0 |
| CC(=O)OCOCOC[Si](C)(C)C | 23.6 |
| CO[C@](O)(CC(=O)O)C[Si](C)(C)C | 0.4 |
| COCCOC(=O)OC[Si](C)(C)C | 23.6 |
| COC(=O)COCOC[Si](C)(C)C | 30.9 |

C12H17NOS (±0.7 kcal/mol):

| isomer | relative enthalpy (kcal/mol) |
| --- | --- |
| CS[C@H]1CN(Cc2ccccc2)CCO1 | 31.5 |
| CCCc1cc(NC(C)=O)ccc1SC | 0.0 |

C14H14O2 (±0.3 kcal/mol):

| isomer | relative enthalpy (kcal/mol) |
| --- | --- |
| C(/C=C\[C@H]1CO1)=C/C=C/Oc1ccccc1 | 3.3 |
| C(=C/C=C\[C@H]1CO1)/C=C\Oc1ccccc1 | 3.1 |
| C(=C/C=C/[C@H]1CO1)/C=C/Oc1ccccc1 | 2.0 |
| C(=C/Oc1ccccc1)/C=C/C=C/[C@H]1CO1 | 0.0 |